Bond strengths (calculated, isolated molecules, 298.15 K, from a machine-learned potential, ±2 kJ/mol)

**Clc1cnc(Br)cn1**

bond: radicals formed | bond dissociation enthalpy (kJ/mol)
C-Br: Clc1cn[c]cn1 + bromine atom ([Br]) | 324.5
C-Cl: chlorine atom ([Cl]) + Brc1cn[c]cn1 | 387.5
C-H: Clc1[c]nc(Br)cn1 + hydrogen atom ([H]) | 458.5
C-H: Clc1cnc(Br)[c]n1 + hydrogen atom ([H]) | 458.8

**Clc1cnccn1**

C-Cl: chlorine atom ([Cl]) + [c]1cnccn1 | 385.8
C-H: Clc1cnc[c]n1 + hydrogen atom ([H]) | 453.9
C-H: Clc1[c]nccn1 + hydrogen atom ([H]) | 454.6
C-H: Clc1cn[c]cn1 + hydrogen atom ([H]) | 456.2

**FC(F)(F)c1cnc(C(F)(F)F)cn1**

C-C: F[C](F)F + FC(F)(F)c1cn[c]cn1 | 428.1
C-H: FC(F)(F)c1[c]nc(C(F)(F)F)cn1 + hydrogen atom ([H]) | 459.1
C-F: fluorine atom ([F]) + F[C](F)c1cnc(C(F)(F)F)cn1 | 487.7

**FC(F)(F)c1cnc(S)cn1**

C-S: FC(F)(F)c1cn[c]cn1 + sulfanyl radical ([SH]) | 357.6
S-H: FC(F)(F)c1cnc([S])cn1 + hydrogen atom ([H]) | 365.8
C-C: F[C](F)F + Sc1cn[c]cn1 | 437.2
C-H: FC(F)(F)c1cnc(S)[c]n1 + hydrogen atom ([H]) | 452.2
C-H: FC(F)(F)c1[c]nc(S)cn1 + hydrogen atom ([H]) | 457.0
C-F: fluorine atom ([F]) + F[C](F)c1cnc(S)cn1 | 492.9

**Fc1cnc(Br)cn1**

C-Br: Fc1cn[c]cn1 + bromine atom ([Br]) | 325.8
C-H: Fc1[c]nc(Br)cn1 + hydrogen atom ([H]) | 457.6
C-H: Fc1cnc(Br)[c]n1 + hydrogen atom ([H]) | 460.8
C-F: fluorine atom ([F]) + Brc1cn[c]cn1 | 523.2

**Fc1cnc(C(F)(F)F)cn1**

C-C: Fc1cn[c]cn1 + F[C](F)F | 438.2
C-H: Fc1[c]nc(C(F)(F)F)cn1 + hydrogen atom ([H]) | 457.5
C-H: Fc1cnc(C(F)(F)F)[c]n1 + hydrogen atom ([H]) | 460.9
C-F: fluorine atom ([F]) + FC(F)(F)c1cn[c]cn1 | 524.0
C-F: F[C](F)c1cnc(F)cn1 + fluorine atom ([F]) | 531.8